Calculated positions (Å) and forces (eV/Å, ±0.009), distorted molecules. Atoms in the order of the SMILES, hydrogens last

C=Cc1cccc(/C=C\OC(C)=O)c1

Energy above the relaxed shape: 7.658 eV

{"atoms": ["C", "C", "C", "C", "C", "C", "C", "C", "C", "O", "C", "C", "O", "C", "H", "H", "H", "H", "H", "H", "H", "H", "H", "H", "H", "H"],
 "positions": [[-2.055, -2.469, 0.394], [-2.522, -1.45, -0.657], [-1.744, -0.021, -1.18], [-2.344, 0.392, -2.324], [-1.709, 1.627, -2.588], [-0.468, 1.944, -2.047], [0.087, 1.229, -1.037], [1.33, 1.68, -0.403], [2.098, 1.289, 0.495], [1.825, -0.036, 1.149], [2.594, -0.294, 2.435], [1.985, -1.306, 2.989], [3.415, 0.358, 2.617], [-0.652, 0.097, -0.49], [-1.059, -2.359, 0.585], [-2.703, -3.25, 0.596], [-3.481, -1.633, -1.053], [-3.277, 0.209, -2.554], [-2.04, 2.227, -3.429], [0.043, 2.906, -2.4], [1.787, 2.552, -0.997], [2.981, 1.654, 0.833], [2.66, -1.917, 3.69], [1.079, -1.297, 3.31], [1.904, -2.315, 2.151], [-0.138, -0.438, 0.296]],
 "forces": [[-2.82, 5.972, -6.147], [3.083, -1.627, 3.928], [-5.946, -10.328, 2.151], [5.459, 5.448, 1.899], [-0.304, -0.531, -2.742], [0.223, 2.662, -1.203], [0.828, -1.754, 2.998], [-2.229, 4.136, -6.538], [0.699, -6.69, 5.003], [0.026, 1.988, -0.278], [-10.061, -1.916, -9.215], [3.23, -12.614, 0.726], [13.339, 9.497, 4.221], [5.035, 4.407, -0.695], [2.338, -0.268, 1.296], [-0.719, -1.406, 0.521], [-1.177, -0.009, -0.466], [-4.319, -1.407, -1.512], [-0.159, 0.225, 0.188], [-0.761, -1.558, 0.533], [-0.799, -0.896, 1.141], [2.305, 1.374, 0.646], [-0.961, 1.513, -0.32], [-5.579, 0.849, 2.029], [0.136, 3.236, 1.79], [-0.865, -0.306, 0.046]]}

C#CCOCCO

Energy above the relaxed shape: 6.286 eV

{"atoms": ["C", "C", "C", "O", "C", "C", "O", "H", "H", "H", "H", "H", "H", "H", "H"],
 "positions": [[-0.386, -1.114, -2.947], [0.068, -0.414, -2.051], [0.915, 0.531, -1.162], [0.95, 0.08, 0.015], [-0.72, 0.002, 0.58], [-0.651, -0.31, 1.858], [0.322, 0.689, 2.868], [-0.975, -1.582, -3.653], [0.505, 1.727, -1.344], [2.169, 0.584, -1.344], [-0.748, 1.018, 0.582], [-1.303, -0.484, 0.207], [-1.466, -0.072, 2.481], [-0.208, -1.291, 2.121], [1.177, 0.418, 2.532]],
 "forces": [[0.731, 1.539, 2.007], [1.479, 0.841, -1.323], [1.613, 3.099, -6.176], [-3.689, -2.678, 6.919], [14.317, 10.71, 2.583], [4.333, -1.376, 10.158], [-1.735, -1.778, -2.526], [-0.629, -0.828, -0.895], [0.854, -3.006, 0.499], [-3.327, -0.091, -0.841], [-1.117, 2.89, -1.098], [-11.008, -9.591, -9.168], [-1.583, -0.306, 0.113], [-0.605, 0.388, -0.223], [0.368, 0.189, -0.031]]}

C#CC[C@@H](CCC(=O)O)N=O

Energy above the relaxed shape: 10.168 eV

{"atoms": ["C", "C", "C", "C", "C", "C", "C", "O", "O", "N", "O", "H", "H", "H", "H", "H", "H", "H", "H", "H"],
 "positions": [[2.778, 0.819, 2.309], [2.196, 0.07, 1.732], [1.729, -1.153, 0.8], [0.753, -0.575, -0.119], [-0.259, 0.493, 0.006], [-1.42, 0.684, -0.728], [-2.211, -0.416, -0.836], [-2.271, -1.491, -0.286], [-3.43, -0.16, -1.751], [1.805, -0.232, -1.373], [1.577, 1.185, -1.731], [3.131, 1.789, 2.69], [1.03, -1.51, 1.703], [2.362, -1.61, 0.655], [0.16, -1.463, -0.52], [-0.082, 1.468, 0.498], [-0.903, 0.218, 1.168], [-0.928, 0.905, -1.92], [-2.062, 1.66, -0.427], [-3.791, -0.952, -1.938]],
 "forces": [[6.409, 10.91, 6.97], [-5.636, -11.049, -8.731], [-21.516, 17.908, 12.778], [0.326, -1.679, -6.28], [0.434, 1.084, 10.218], [0.744, 5.666, -6.238], [-8.136, -5.064, -2.193], [1.447, 1.164, -0.241], [4.748, 4.717, 2.236], [-2.889, 6.889, -0.354], [1.238, -7.126, 1.625], [-0.128, -1.444, -0.089], [1.413, -0.684, -2.109], [19.281, -14.542, -5.654], [0.844, 0.886, -0.017], [1.685, -0.393, -0.926], [1.955, -0.192, -2.338], [-2.055, -0.318, 2.756], [1.562, -2.396, -0.846], [-1.727, -4.338, -0.569]]}

NCc1ccc(-c2ccc(Cl)cc2)cc1

Energy above the relaxed shape: 5.839 eV

{"atoms": ["N", "C", "C", "C", "C", "C", "C", "C", "C", "C", "Cl", "C", "C", "C", "C", "H", "H", "H", "H", "H", "H", "H", "H", "H", "H", "H", "H"],
 "positions": [[2.604, -3.72, 1.182], [2.841, -2.45, 1.536], [1.831, -1.374, 0.922], [0.496, -1.826, 0.986], [-0.541, -0.953, 0.501], [-0.13, 0.304, -0.024], [-1.29, 1.226, -0.539], [-1.093, 2.556, -0.312], [-2.223, 3.335, -0.928], [-3.226, 2.893, -1.606], [-4.361, 3.935, -2.144], [-3.204, 1.586, -1.597], [-2.324, 0.701, -1.28], [1.294, 0.706, -0.085], [2.1, -0.165, 0.385], [2.674, -3.909, 0.25], [3.277, -4.425, 1.61], [3.937, -1.963, 1.084], [2.849, -2.424, 2.583], [0.227, -2.944, 1.527], [-1.471, -1.217, 0.498], [-0.204, 2.888, 0.085], [-1.952, 4.56, -0.644], [-4.013, 1.16, -2.283], [-2.497, -0.381, -1.351], [1.411, 1.583, -0.503], [3.222, 0.025, 0.281]],
 "forces": [[0.254, -5.1, 1.93], [3.29, 6.432, -2.559], [-2.15, -4.87, 2.144], [-1.356, -1.307, 1.039], [7.63, 1.704, -0.132], [-1.068, 0.008, -0.24], [5.304, -2.285, 1.719], [-5.681, -0.239, -3.504], [8.824, 7.021, 5.753], [0.274, 1.586, 0.949], [-2.237, 1.211, -1.297], [-7.541, -4.039, -6.309], [2.311, -2.644, 2.643], [-8.593, -1.754, 0.325], [8.022, -1.65, 0.884], [-0.067, -0.272, -3.102], [-1.323, 1.526, -0.353], [-2.23, -1.228, 1.499], [0.169, 0.725, 1.485], [0.854, 3.447, -1.804], [-5.376, -1.44, 0.108], [1.267, 1.294, 1.035], [-1.487, -3.307, -1.318], [0.474, 0.33, 1.144], [0.245, 0.722, -0.329], [1.536, 4.149, -1.984], [-1.342, -0.018, 0.276]]}